Effects of one substituent, calculated (gas phase, 298.15 K, from a machine-learned potential, ±3 kJ/mol)

Bond dissociation enthalpy:

substituent: molecule, product, bond dissociation enthalpy (kJ/mol)
vinyl: C=CN1CCN(C2CC2)CC1, C=CN1C[CH]N(C2CC2)CC1 + [H], 393
methylsulfonyl: CS(=O)(=O)N1CCN(C2CC2)CC1, CS(=O)(=O)N1C[CH]N(C2CC2)CC1 + [H], 399
mercapto: SN1CCN(C2CC2)CC1, SN1C[CH]N(C2CC2)CC1 + [H], 392
dimethylamino: CN(C)N1CCN(C2CC2)CC1, CN(C)N1C[CH]N(C2CC2)CC1 + [H], 393
benzyl: c1ccc(CN2CCN(C3CC3)CC2)cc1, [CH]1CN(Cc2ccccc2)CCN1C1CC1 + [H], 400
cyano: N#CN1CCN(C2CC2)CC1, N#CN1C[CH]N(C2CC2)CC1 + [H], 392
trifluoromethyl: FC(F)(F)N1CCN(C2CC2)CC1, FC(F)(F)N1C[CH]N(C2CC2)CC1 + [H], 400
methyl: CN1CCN(C2CC2)CC1, CN1C[CH]N(C2CC2)CC1 + [H], 392
carboxy: O=C(O)N1CCN(C2CC2)CC1, O=C(O)N1C[CH]N(C2CC2)CC1 + [H], 365
ethynyl: C#CN1CCN(C2CC2)CC1, C#CN1C[CH]N(C2CC2)CC1 + [H], 392
carbamoyl: NC(=O)N1CCN(C2CC2)CC1, NC(=O)N1C[CH]N(C2CC2)CC1 + [H], 395
cyclopropyl: C1CC1N1CCN(C2CC2)CC1, [CH]1CN(C2CC2)CCN1C1CC1 + [H], 392
acetoxy: CC(=O)ON1CCN(C2CC2)CC1, CC(=O)ON1C[CH]N(C2CC2)CC1 + [H], 392
ethyl: CCN1CCN(C2CC2)CC1, CCN1C[CH]N(C2CC2)CC1 + [H], 392
H: C1CN(C2CC2)CCN1, [CH]1CNCCN1C1CC1 + [H], 390
nitro: O=[N+]([O-])N1CCN(C2CC2)CC1, O=[N+]([O-])N1C[CH]N(C2CC2)CC1 + [H], 392
hydroxymethyl: OCN1CCN(C2CC2)CC1, OCN1C[CH]N(C2CC2)CC1 + [H], 406
chloro: ClN1CCN(C2CC2)CC1, ClN1C[CH]N(C2CC2)CC1 + [H], 391
isopropyl: CC(C)N1CCN(C2CC2)CC1, CC(C)N1C[CH]N(C2CC2)CC1 + [H], 392
hydroxy: ON1CCN(C2CC2)CC1, ON1C[CH]N(C2CC2)CC1 + [H], 391
aminomethyl: NCN1CCN(C2CC2)CC1, NCN1C[CH]N(C2CC2)CC1 + [H], 391
fluoro: FN1CCN(C2CC2)CC1, FN1C[CH]N(C2CC2)CC1 + [H], 391
methylthio: CSN1CCN(C2CC2)CC1, CSN1C[CH]N(C2CC2)CC1 + [H], 393
tert-butyl: CC(C)(C)N1CCN(C2CC2)CC1, CC(C)(C)N1C[CH]N(C2CC2)CC1 + [H], 392
formyl: O=CN1CCN(C2CC2)CC1, O=CN1C[CH]N(C2CC2)CC1 + [H], 394
acetamido: CC(=O)NN1CCN(C2CC2)CC1, CC(=O)NN1C[CH]N(C2CC2)CC1 + [H], 391
bromo: BrN1CCN(C2CC2)CC1, BrN1C[CH]N(C2CC2)CC1 + [H], 391
phenyl: c1ccc(N2CCN(C3CC3)CC2)cc1, [CH]1CN(c2ccccc2)CCN1C1CC1 + [H], 392
acetyl: CC(=O)N1CCN(C2CC2)CC1, CC(=O)N1C[CH]N(C2CC2)CC1 + [H], 404
amino: NN1CCN(C2CC2)CC1, NN1C[CH]N(C2CC2)CC1 + [H], 390
methoxy: CON1CCN(C2CC2)CC1, CON1C[CH]N(C2CC2)CC1 + [H], 397
methoxycarbonyl: COC(=O)N1CCN(C2CC2)CC1, COC(=O)N1C[CH]N(C2CC2)CC1 + [H], 392

Hydrolysis of the C(=O)-N bond with O:

substituent: molecule, product, reaction enthalpy (kJ/mol)
2-thienyl: O=CN(CCO)Cc1cccs1, O=CO + OCCNCc1cccs1, 35
H: CN(C=O)CCO, CNCCO + O=CO, 36
acetoxy: CC(=O)OCN(C=O)CCO, CC(=O)OCNCCO + O=CO, 25
vinyl: C=CCN(C=O)CCO, C=CCNCCO + O=CO, 35
oxiranyl: O=CN(CCO)CC1CO1, O=CO + OCCNCC1CO1, 31
2-oxopropyl: CC(=O)CCN(C=O)CCO, CC(=O)CCNCCO + O=CO, 38